Computed geometry (isolated molecules, Å, at the energy minimum):

29
C9H15BrFNOS
C 1.3146 -2.0154 -1.0141
H -2.8262 0.4420 -2.1687
F -1.1162 -0.5597 1.4471
H 0.3172 -2.3883 0.8144
Br 0.1012 0.8626 -2.2234
H -3.8211 0.2278 -0.7162
H 2.5587 -1.1978 1.1316
N -0.0684 1.9672 1.7645
H -2.0170 2.2739 -0.8499
C -0.6588 -0.6810 0.1033
H 2.4944 1.2762 1.2415
H 1.2354 -0.6444 2.1296
H 2.2796 0.7131 -0.4030
H 1.7230 -1.1933 -1.6014
C 0.5091 1.5596 0.4864
H -2.2773 1.4098 0.6665
H -0.2179 -2.3501 -2.1526
H 0.5659 2.6049 2.2263
S -2.0239 -1.3783 -0.8316
H -0.2091 1.1737 2.3739
C -0.5262 0.7863 -0.3495
C 1.5997 -0.6783 1.1030
H 2.1522 -2.6256 -0.6773
O 0.5203 -2.8657 -1.8116
H 0.7216 2.4820 -0.0552
C -2.8047 0.2583 -1.0975
C 0.6197 -1.5038 0.2487
C 1.8089 0.7431 0.5808
C -1.9547 1.3012 -0.3657
SMILES: N[C@H]1CC[C@H](CO)[C@]2(F)SCC[C@@]12Br

20
C6H11ClFN
C 0.4440 -1.1960 1.1347
H -1.1263 1.8694 -0.7357
C -0.4948 0.9776 -0.6548
Cl -0.3850 -0.8678 2.6948
H 1.0585 -2.0721 1.3238
N 0.2087 0.6828 -1.9072
H 1.2268 2.0180 0.1501
H -2.0710 -0.4168 -1.1143
H -1.2302 -2.2732 0.3375
C 0.5355 1.2271 0.4457
H -0.4574 0.5395 -2.6553
C 1.3257 -0.0285 0.7408
H 0.7847 1.4698 -2.1783
H 1.8829 -0.3372 -0.1453
C -0.5764 -1.4566 0.0362
C -1.3868 -0.2063 -0.2896
H -1.9979 0.0681 0.5711
F 2.2529 0.2288 1.7394
H -0.0261 -1.7759 -0.8510
H 0.0322 1.5494 1.3574
SMILES: N[C@H]1CC[C@H](Cl)[C@H](F)C1

20
C6H11ClFN
C -0.5034 0.7293 1.0234
Cl -2.0498 -2.7150 -0.5641
H 0.6810 -1.9292 -0.6547
H 2.4149 1.9703 0.0157
H 1.4725 -0.0703 0.9575
H 1.7542 0.1272 -1.5083
H 0.1909 0.9341 -1.6103
C -1.2849 -1.1007 -0.4994
H -0.6343 -1.3708 1.5166
H -2.1952 -0.5854 1.3670
H -1.9232 -0.4420 -1.0870
H -1.0850 1.4885 0.4950
F -0.0325 -1.4939 -2.4728
H -0.4325 1.0455 2.0659
N 1.4876 1.9982 0.4202
C -1.1935 -0.6282 0.9428
C 0.8820 0.6710 0.3988
H 1.5952 2.3194 1.3738
C 0.0866 -1.1490 -1.1359
C 0.7694 0.2008 -1.0443
SMILES: N[C@H]1CC[C@H](Cl)[C@@H](F)C1

20
C6H11ClFN
Cl 1.7707 -2.0922 0.7507
H 1.6846 0.3946 -0.7277
C -0.8322 -1.2585 0.7011
H 1.1955 1.9834 -0.1422
H -1.7839 -0.9148 -1.1971
H 0.4172 -1.2745 2.4673
H -1.1770 1.2768 -0.2289
H -1.0838 -2.3169 0.7482
H -0.1247 2.1233 -2.2465
H 1.9566 0.5229 1.7150
C -0.8045 -0.7627 -0.7394
F 0.0919 1.1835 2.0570
C 0.9296 0.9248 -0.1449
C 0.9649 0.4155 1.2779
H -1.2431 1.0170 -2.6483
C -0.4291 0.7104 -0.7987
H -0.0802 -1.3305 -1.3262
N -0.3467 1.1370 -2.1934
H -1.5951 -0.7147 1.2637
C 0.4892 -1.0244 1.4123
SMILES: N[C@H]1CC[C@@H](Cl)[C@H](F)C1

36
C12H19ClN4
C -2.9021 2.0434 -1.3075
N -0.8924 1.0527 1.4006
C 2.9815 -0.7520 -0.2608
H -0.2083 -3.2096 -0.1294
C 2.0039 -0.8428 -1.4426
H 0.2080 -1.6396 -3.2776
H -1.4564 -1.1234 -0.0391
H -0.9074 -1.5949 1.5585
C -1.9170 1.5954 0.6897
H 3.9672 -0.4775 -0.6346
N -1.9057 1.4514 -0.6409
C 0.9424 -1.9631 -1.3959
C -2.9429 2.3180 1.3284
C 0.0611 0.1402 0.7839
Cl 3.9977 0.4355 1.9326
C 0.3593 -2.2849 -0.0210
H -2.9630 2.4382 2.4022
H 3.1022 -1.7204 0.2283
H 1.5079 0.1187 -1.5873
H -1.0225 0.9886 2.3957
H 1.4326 -0.8520 2.1574
H -4.7247 3.4355 0.9537
C -0.5669 -1.2374 0.5818
C 2.6142 0.2995 0.7817
C -3.9091 2.8686 0.5243
H 1.1738 -2.5039 0.6715
N -3.9105 2.7467 -0.8169
H 1.4439 -2.8793 -1.7194
H 2.5598 1.2746 0.2974
H 0.2665 0.5820 -0.1866
N -0.1542 -1.7399 -2.3377
C 1.3537 0.0907 1.6122
H -2.8778 1.9231 -2.3832
H 2.5819 -1.0014 -2.3553
H 1.3299 0.8877 2.3552
H -0.6268 -0.8684 -2.1194
SMILES: N[C@H]1CC[C@H](Cl)C[C@H](Nc2ccncn2)CC1

36
C12H19ClN4
C 0.3849 -3.0074 -0.3110
H -0.2582 -2.9073 0.5665
C -1.0641 -0.3133 -0.2365
H -3.1340 4.0627 -1.0245
H 0.5121 -4.0816 -0.4631
H -0.0420 3.3826 2.6024
N -2.5199 4.7805 0.7958
H 1.5595 -0.4228 -1.6314
H 0.4711 -1.9943 -2.2271
C -1.3607 -1.3859 -1.2704
H 1.2175 -0.8586 1.3373
H -2.2557 -1.9105 -0.9392
H -0.1531 1.2079 -1.4324
H -0.7570 -3.2166 -2.1347
C 0.0771 0.6630 -0.5184
H -1.6838 5.2518 2.6266
C -0.7500 2.6787 0.6657
H 2.1779 0.8593 -0.6365
C -1.6435 4.5610 1.7944
C 1.7690 -2.4515 0.0208
H -0.8773 -0.8149 0.7164
N -1.6154 2.8742 -0.3337
Cl -1.8458 -0.6183 -2.8268
H -1.9685 0.2816 -0.1078
H 3.2474 -2.9644 1.3452
H 2.8609 -0.7994 0.7613
H 0.6783 1.4318 1.3658
C 1.8324 -0.9837 0.4415
C 1.4643 0.0346 -0.6481
C -0.2793 -2.4208 -1.5638
H 2.3800 -2.5498 -0.8892
C -0.7367 3.5306 1.7877
C -2.4419 3.9156 -0.2051
H 2.3264 -4.2240 0.8877
N 2.2982 -3.2424 1.1318
N 0.1299 1.6517 0.5529
SMILES: N[C@H]1CC[C@H](Cl)C[C@@H](Nc2ccncn2)CC1